Conformers, computed (gas phase, atoms numbered as in the SMILES, hydrogens last, machine-learned potential, ±0.4 kJ/mol)

CO[C@@]1(P(C)C)Cc2c(cccc2OC(=O)[C@@H]2CCCN2)CS1

{"conformer": "1", "shape": "C1-O2-C3-P4 -174°; O2-C3-P4-C5 52°; C12-C13-O14-C15 110°; C13-O14-C15-O16 -1°; O14-C15-C17-C18 -74°; hydrogen bond N21-H···O16 2.21 Å", "energy_above_the_lowest_kj_per_mol": 0.00}
{"conformer": "2", "shape": "C1-O2-C3-P4 61°; O2-C3-P4-C5 61°; C12-C13-O14-C15 116°; C13-O14-C15-O16 -1°; O14-C15-C17-C18 -60°", "energy_above_the_lowest_kj_per_mol": 2.56}
{"conformer": "3", "shape": "C1-O2-C3-P4 -179°; O2-C3-P4-C5 74°; C12-C13-O14-C15 111°; C13-O14-C15-O16 0°; O14-C15-C17-C18 -74°; hydrogen bond N21-H···O16 2.22 Å", "energy_above_the_lowest_kj_per_mol": 6.12}
{"conformer": "4", "shape": "C1-O2-C3-P4 -171°; O2-C3-P4-C5 -165°; C12-C13-O14-C15 -58°; C13-O14-C15-O16 -4°; O14-C15-C17-C18 -66°", "energy_above_the_lowest_kj_per_mol": 9.29}

CC(=O)NCOC(=N)Cc1ccco1

{"conformer": "1", "shape": "C1-C2-N4-C5 -172°; C2-N4-C5-O6 91°; N4-C5-O6-C7 69°; C5-O6-C7-N8 -4°; O6-C7-C9-C10 171°", "energy_above_the_lowest_kj_per_mol": 0.00}
{"conformer": "2", "shape": "C1-C2-N4-C5 -176°; C2-N4-C5-O6 91°; N4-C5-O6-C7 69°; C5-O6-C7-N8 -4°; O6-C7-C9-C10 171°", "energy_above_the_lowest_kj_per_mol": 0.11}
{"conformer": "3", "shape": "C1-C2-N4-C5 -177°; C2-N4-C5-O6 90°; N4-C5-O6-C7 68°; C5-O6-C7-N8 -3°; O6-C7-C9-C10 -175°", "energy_above_the_lowest_kj_per_mol": 0.32}
{"conformer": "4", "shape": "C1-C2-N4-C5 -175°; C2-N4-C5-O6 85°; N4-C5-O6-C7 -179°; C5-O6-C7-N8 -4°; O6-C7-C9-C10 170°", "energy_above_the_lowest_kj_per_mol": 13.31}
{"conformer": "5", "shape": "C1-C2-N4-C5 173°; C2-N4-C5-O6 -78°; N4-C5-O6-C7 170°; C5-O6-C7-N8 9°; O6-C7-C9-C10 71°", "energy_above_the_lowest_kj_per_mol": 14.96}

Cc1ccc(/C=C/OCC2CCC2)cc1

{"conformer": "1", "shape": "C4-C5-C6-C7 -161°; C6-C7-O8-C9 2°; C7-O8-C9-C10 177°; O8-C9-C10-C11 54°", "energy_above_the_lowest_kj_per_mol": 0.00}
{"conformer": "2", "shape": "C4-C5-C6-C7 -158°; C6-C7-O8-C9 2°; C7-O8-C9-C10 178°; O8-C9-C10-C11 -69°", "energy_above_the_lowest_kj_per_mol": 0.44}
{"conformer": "3", "shape": "C4-C5-C6-C7 25°; C6-C7-O8-C9 3°; C7-O8-C9-C10 175°; O8-C9-C10-C11 -168°", "energy_above_the_lowest_kj_per_mol": 2.06}
{"conformer": "4", "shape": "C4-C5-C6-C7 -158°; C6-C7-O8-C9 3°; C7-O8-C9-C10 78°; O8-C9-C10-C11 170°", "energy_above_the_lowest_kj_per_mol": 5.32}
{"conformer": "5", "shape": "C4-C5-C6-C7 -159°; C6-C7-O8-C9 0°; C7-O8-C9-C10 -81°; O8-C9-C10-C11 -68°", "energy_above_the_lowest_kj_per_mol": 6.57}

C=C(O)/C=C/C#N

{"conformer": "1", "shape": "C1-C2-O3-H10 0°; C1-C2-C4-C5 -180°", "energy_above_the_lowest_kj_per_mol": 0.00}
{"conformer": "2", "shape": "C1-C2-O3-H10 153°; C1-C2-C4-C5 170°", "energy_above_the_lowest_kj_per_mol": 11.52}
{"conformer": "3", "shape": "C1-C2-O3-H10 -2°; C1-C2-C4-C5 -28°", "energy_above_the_lowest_kj_per_mol": 14.96}
{"conformer": "4", "shape": "C1-C2-O3-H10 -163°; C1-C2-C4-C5 38°", "energy_above_the_lowest_kj_per_mol": 21.81}

C=C(O)/C=C\C#N

{"conformer": "1", "shape": "C1-C2-O3-H10 -179°; C1-C2-C4-C5 179°", "energy_above_the_lowest_kj_per_mol": 0.00}
{"conformer": "2", "shape": "C1-C2-O3-H10 -1°; C1-C2-C4-C5 -180°", "energy_above_the_lowest_kj_per_mol": 4.66}
{"conformer": "3", "shape": "C1-C2-O3-H10 -1°; C1-C2-C4-C5 10°", "energy_above_the_lowest_kj_per_mol": 7.94}
{"conformer": "4", "shape": "C1-C2-O3-H10 -160°; C1-C2-C4-C5 35°", "energy_above_the_lowest_kj_per_mol": 17.79}

CC(=O)C[C@H]1C=C[C@@H](Cl)C=C1

{"conformer": "1", "shape": "C1-C2-C4-C5 -167°; C2-C4-C5-C6 67°", "energy_above_the_lowest_kj_per_mol": 0.00}
{"conformer": "2", "shape": "C1-C2-C4-C5 168°; C2-C4-C5-C6 169°", "energy_above_the_lowest_kj_per_mol": 0.03}
{"conformer": "3", "shape": "C1-C2-C4-C5 -66°; C2-C4-C5-C6 -47°", "energy_above_the_lowest_kj_per_mol": 7.69}